**Bond dissociation enthalpies, calculated (gas phase, 298.15 K, some bonds left out, ±0.5 kcal/mol)**

O=[N+]([O-])c1cc(Cl)ccn1:

bond: radicals formed; bond dissociation enthalpy (kcal/mol)
- C-H: O=[N+]([O-])c1[c]c(Cl)ccn1 + [H] (hydrogen atom); 117.0
- C-H: O=[N+]([O-])c1cc(Cl)[c]cn1 + [H] (hydrogen atom); 116.1
- C-H: O=[N+]([O-])c1cc(Cl)c[c]n1 + [H] (hydrogen atom); 109.2
- C-Cl: O=[N+]([O-])c1c[c]ccn1 + [Cl] (chlorine atom); 95.8
- C-N: O=[N+][O-] + Clc1c[c]ncc1; 65.2

COC(=O)Cc1ccc(OC)cc1:

- C-H: COC(=O)Cc1[c]cc(OC)cc1 + [H] (hydrogen atom); 112.7
- C-H: COC(=O)Cc1c[c]c(OC)cc1 + [H] (hydrogen atom); 112.6
- C-O: COC(=O)Cc1cc[c]cc1 + C[O] (methoxy radical); 101.9
- C-O: C[O] (methoxy radical) + COc1ccc(C[C]=O)cc1; 100.0
- C-H: [CH2]OC(=O)Cc1ccc(OC)cc1 + [H] (hydrogen atom); 99.4
- C-C: [CH2]C(=O)OC + COc1cc[c]cc1; 99.1
- C-H: [CH2]Oc1ccc(CC(=O)OC)cc1 + [H] (hydrogen atom); 97.6
- C-O: [CH3] (methyl radical) + COc1ccc(CC([O])=O)cc1; 87.1
- C-H: COC(=O)[CH]c1ccc(OC)cc1 + [H] (hydrogen atom); 82.7
- C-C: CO[C]=O + [CH2]c1ccc(OC)cc1; 80.4
- C-O: COC(=O)Cc1ccc([O])cc1 + [CH3] (methyl radical); 64.4

NC1CCN(C2CC2)C1:

- C-H: NC1CCN(C2[CH]C2)C1 + [H] (hydrogen atom); 109.4
- C-H: NC1CCN([C]2CC2)C1 + [H] (hydrogen atom); 99.9
- N-H: [NH]C1CCN(C2CC2)C1 + [H] (hydrogen atom); 99.8
- C-H: NC1[CH]CN(C2CC2)C1 + [H] (hydrogen atom); 98.5
- C-H: N[C]1CCN(C2CC2)C1 + [H] (hydrogen atom); 91.9
- C-H: NC1C[CH]N(C2CC2)C1 + [H] (hydrogen atom); 91.4
- C-H: NC1[CH]N(C2CC2)CC1 + [H] (hydrogen atom); 91.3
- C-N: NC1CC[N]C1 + [CH]1CC1; 88.6
- C-N: [NH2] (amino radical) + [CH]1CCN(C2CC2)C1; 84.9

O=C(NC1CCCCO1)C1CCCCN1:

- N-H: O=C([N]C1CCCCO1)C1CCCCN1 + [H] (hydrogen atom); 109.9
- C-H: O=C(NC1[CH]CCCO1)C1CCCCN1 + [H] (hydrogen atom); 100.5
- C-H: O=C(NC1CC[CH]CO1)C1CCCCN1 + [H] (hydrogen atom); 100.4
- C-H: O=C(NC1CCCCO1)C1[CH]CCCN1 + [H] (hydrogen atom); 100.4
- C-H: O=C(NC1CCCCO1)C1CC[CH]CN1 + [H] (hydrogen atom); 100.2
- C-N: [NH]C(=O)C1CCCCN1 + [CH]1CCCCO1; 99.4
- C-H: O=C(NC1CCCCO1)C1C[CH]CCN1 + [H] (hydrogen atom); 99.4
- C-H: O=C(NC1C[CH]CCO1)C1CCCCN1 + [H] (hydrogen atom); 99.2
- C-N: O=[C]C1CCCCN1 + [NH]C1CCCCO1; 96.7
- C-H: O=C(NC1CCC[CH]O1)C1CCCCN1 + [H] (hydrogen atom); 96.1
- N-H: O=C(NC1CCCCO1)C1CCCC[N]1 + [H] (hydrogen atom); 93.5
- C-H: O=C(N[C]1CCCCO1)C1CCCCN1 + [H] (hydrogen atom); 93.3
- C-H: O=C(NC1CCCCO1)C1CCC[CH]N1 + [H] (hydrogen atom); 92.7
- C-C: O=[C]NC1CCCCO1 + [CH]1CCCCN1; 82.5